## Computed bonds broken and formed (isolated molecules, 298.15 K, bond dissociation enthalpies in kcal/mol, machine-learned potential, ±0.6 kcal/mol)

COC(=O)c1ccc2ccc(C=O)cc2n1 + hydrogen chloride (Cl) → O=CCl + COC(=O)c1ccc2ccccc2n1: ΔH 6.4 kcal/mol
  broken: C-C in COC(=O)c1ccc2ccc(C=O)cc2n1 99.2, Cl-H in hydrogen chloride (Cl) 103.0
  formed: C-Cl in O=CCl 82.9, C-H in COC(=O)c1ccc2ccccc2n1 112.9

C#CC[SiH3] + ammonia (N) → NC[SiH3] + acetylene (C#C): ΔH 17.8 kcal/mol
  broken: C-C in C#CC[SiH3] 123.7, N-H in ammonia (N) 107.2
  formed: C-N in NC[SiH3] 79.9, C-H in acetylene (C#C) 133.2

CC(=O)OCC(=O)COC(C)=O + ammonia (N) → CC(=O)OCC(=O)CN + acetic acid (CC(=O)O): ΔH -1.2 kcal/mol
  broken: C-O in CC(=O)OCC(=O)COC(C)=O 81.6, N-H in ammonia (N) 107.2
  formed: C-N in CC(=O)OCC(=O)CN 80.7, O-H in acetic acid (CC(=O)O) 109.3